**Geometry, calculated (isolated molecules, Å, at the energy minimum)**

29
C9H16N2S2
C -0.644 -0.850 -0.659
C -0.849 1.787 -0.052
H 1.415 -1.289 1.370
H 1.505 0.953 3.073
C 0.448 0.779 3.316
H 0.247 1.175 4.309
N -0.444 1.401 2.349
H -1.550 -0.611 1.276
C 0.132 -0.471 -2.919
H -1.926 1.635 0.046
C -0.550 -0.525 0.847
H 0.173 -2.556 -3.576
C 0.375 -1.403 1.678
N -0.413 1.442 -1.416
H -1.687 -0.729 -0.961
S 0.191 -1.003 3.435
H 1.647 -2.023 -2.758
C 0.563 -1.928 -2.780
H 1.212 0.070 -1.164
H 0.781 0.069 -3.609
H -0.322 2.406 2.402
H -0.892 -0.404 -3.290
H -0.660 2.848 0.118
H 0.257 2.124 -1.741
C -0.140 0.948 1.000
H 0.946 1.017 0.810
S -0.105 -2.512 -1.176
H 0.118 -2.457 1.590
C 0.170 0.107 -1.517

Structure: C1N[C@@H]2CN[C@@H]3CCS[C@H]3[C@H]2CS1